Vibrations, computed (isolated molecules, harmonic)

CC(=O)OCNc1cccc(C#N)c1, C10H10N2O2

Frequencies (harmonic, cm-1): 31, 36, 60, 89, 120, 126, 147, 193, 236, 328, 354, 388, 440, 463, 475, 503, 548, 572, 610, 618, 626, 695, 713, 726, 801, 853, 879, 906, 933, 973, 991, 1011, 1037, 1075, 1101, 1108, 1168, 1189, 1204, 1266, 1298, 1324, 1342, 1362, 1407, 1436, 1471, 1480, 1487, 1508, 1514, 1555, 1636, 1657, 1791, 2280, 3067, 3110, 3142, 3172, 3180, 3183, 3203, 3218, 3221, 3613
Zero-point energy: 117.6 kcal/mol
Entropy at 298.15 K (vibrations below 60 cm^-1 counted as 60): 480.7 J/(mol K)
Rotational constants (GHz): 1.120, 0.398, 0.337

C[C@H](OCN(C)[C@]1(C(C)(C)C)C[C@@H]2CC[C@H](Cl)C[C@]21S)B(O)O, C16H31BClNO3S

Frequencies (harmonic, cm-1): 26, 39, 54, 60, 84, 101, 114, 126, 141, 153, 164, 180, 184, 201, 206, 218, 228, 237, 245, 251, 269, 276, 286, 293, 313, 321, 331, 344, 360, 367, 379, 391, 398, 402, 416, 431, 448, 473, 502, 513, 520, 535, 558, 584, 632, 659, 668, 702, 754, 776, 787, 789, 831, 853, 870, 887, 912, 931, 934, 945, 950, 957, 965, 982, 989, 1012, 1015, 1016, 1046, 1048, 1057, 1066, 1069, 1089, 1099, 1119, 1121, 1132, 1146, 1151, 1160, 1165, 1177, 1209, 1238, 1248, 1253, 1258, 1263, 1265, 1276, 1287, 1294, 1308, 1310, 1322, 1338, 1341, 1361, 1375, 1380, 1393, 1400, 1404, 1413, 1428, 1432, 1441, 1459, 1476, 1481, 1487, 1490, 1491, 1492, 1497, 1500, 1503, 1510, 1513, 1514, 1522, 1525, 1537, 1544, 2669, 2896, 2942, 2989, 3036, 3038, 3039, 3046, 3052, 3052, 3063, 3065, 3066, 3069, 3076, 3098, 3101, 3106, 3113, 3115, 3118, 3120, 3122, 3125, 3130, 3134, 3140, 3145, 3150, 3671, 3897
Zero-point energy: 293.6 kcal/mol
Entropy at 298.15 K (vibrations below 60 cm^-1 counted as 60): 694.9 J/(mol K)
Rotational constants (GHz): 0.274, 0.173, 0.137

C[C@H](OCN(C)[C@@]1(C(C)(C)C)C[C@H]2CC[C@@H](Cl)C[C@]21S)B(O)O, C16H31BClNO3S

Frequencies (harmonic, cm-1): 14, 29, 34, 59, 68, 77, 109, 116, 130, 140, 145, 173, 184, 199, 204, 215, 222, 232, 234, 246, 247, 276, 298, 300, 311, 323, 334, 340, 351, 366, 372, 378, 380, 396, 413, 424, 442, 456, 466, 495, 523, 554, 564, 606, 628, 660, 671, 689, 730, 771, 779, 811, 848, 875, 898, 909, 913, 933, 937, 945, 953, 958, 965, 980, 990, 1012, 1020, 1024, 1037, 1039, 1049, 1062, 1067, 1091, 1098, 1100, 1118, 1134, 1142, 1149, 1155, 1167, 1184, 1219, 1235, 1247, 1252, 1259, 1262, 1269, 1270, 1288, 1305, 1318, 1325, 1334, 1344, 1374, 1378, 1384, 1391, 1392, 1397, 1405, 1409, 1418, 1425, 1444, 1455, 1470, 1485, 1486, 1489, 1494, 1500, 1502, 1504, 1508, 1511, 1513, 1514, 1518, 1524, 1528, 1541, 2685, 2938, 2956, 2972, 3029, 3031, 3034, 3038, 3038, 3040, 3041, 3060, 3074, 3078, 3079, 3091, 3096, 3102, 3104, 3112, 3112, 3114, 3114, 3124, 3125, 3126, 3130, 3136, 3145, 3787, 3857
Zero-point energy: 293.3 kcal/mol
Entropy at 298.15 K (vibrations below 60 cm^-1 counted as 60): 706.3 J/(mol K)
Rotational constants (GHz): 0.303, 0.145, 0.118